Computed geometry and vibrations of CC(=O)OCOCCC(=O)O, C6H10O5 (isolated molecules, Å, at the energy minimum)

21
C6H10O5
H -1.398 1.365 2.038
H 1.227 1.226 2.270
H 3.024 0.088 1.046
H -2.632 -1.908 -1.851
C 0.990 0.711 1.336
H 2.586 1.540 0.152
O 0.057 1.477 0.585
H -2.811 -2.181 -0.093
O -2.020 0.564 -1.473
C 2.224 0.568 0.479
C -1.260 1.268 0.960
H 2.512 -0.590 -2.475
C -2.183 -1.761 -0.874
O 1.133 -1.181 -0.772
H -1.212 -2.252 -0.835
C -1.965 -0.300 -0.642
O 2.746 0.015 -1.759
C 1.945 -0.294 -0.724
H -1.862 1.981 0.407
H 0.577 -0.273 1.558
O -1.679 -0.061 0.667

Vibrational wavenumbers, cm⁻¹: 31, 54, 57, 91, 102, 115, 179, 216, 286, 339, 354, 424, 508, 534, 562, 606, 634, 680, 706, 829, 845, 866, 999, 1013, 1043, 1055, 1074, 1097, 1163, 1186, 1197, 1253, 1260, 1288, 1329, 1339, 1404, 1421, 1440, 1450, 1464, 1483, 1489, 1511, 1516, 1814, 1819, 3030, 3060, 3065, 3066, 3098, 3131, 3146, 3163, 3179, 3768
Zero-point energy: 4.577 eV
Entropy at 298.15 K (vibrations below 60 cm^-1 counted as 60): 455.3 J/(mol K)
Rotational constants (GHz): 1.539, 0.818, 0.641